Calculated reaction enthalpies from bond strengths (isolated molecules, 298.15 K, bond dissociation enthalpies in kJ/mol, ±2 kJ/mol)

BrC(=CC1CO1)C1CC1 + F -> FC=C(Br)C1CC1 + C1CO1; broken C-C in BrC(=CC1CO1)C1CC1 447.0, F-H in F 570.3; formed C-F in FC=C(Br)C1CC1 502.6, C-H in C1CO1 434.8; ΔH 1017.3 - 937.4 = 79.9 kJ/mol

C#CC=C(C#CC)C1CC1 + [H][H] -> C#C + C=C(C#CC)C1CC1; broken C-C in C#CC=C(C#CC)C1CC1 582.4, H-H in [H][H] 435.4; formed C-H in C#C 557.2, C-H in C=C(C#CC)C1CC1 465.8; ΔH 1017.8 - 1023.0 = -5.2 kJ/mol